# Bond lengths and angles of COc1ccc(CC(=O)Cl)cc1, calculated (gas phase, atoms numbered as in the SMILES, hydrogens last)

bond: length (Å)
C1-O2: 1.415
O2-C3: 1.357
C3:C4: 1.397
C4:C5: 1.382
C5:C6: 1.398
C6-C7: 1.508
C7-C8: 1.508
C8=O9: 1.184
C8-Cl10: 1.789
C6:C11: 1.387
C11:C12: 1.394
C12:C3: 1.391
C1-H13: 1.084
C1-H14: 1.091
C1-H15: 1.091
C4-H16: 1.080
C5-H17: 1.082
C7-H18: 1.088
C7-H19: 1.089
C11-H20: 1.082
C12-H21: 1.079

angle: value (degrees)
C1-O2-C3: 117.0
O2-C3-C4: 115.7
O2-C3-C12: 124.5
C4-C3-C12: 119.8
C3-C4-C5: 120.0
C4-C5-C6: 120.9
C5-C6-C7: 120.0
C5-C6-C11: 118.6
C7-C6-C11: 121.3
C6-C7-C8: 110.3
C7-C8-O9: 127.1
C7-C8-Cl10: 112.4
O9-C8-Cl10: 120.5
C6-C11-C12: 121.3